## Electron affinities of radicals, computed (isolated molecules, 298.15 K, from a machine-learned potential, ±0.02 eV)

radical: anion | electron affinity (eV)
- CP(C)C(C[NH])CBr: CP(C)C(C[NH-])CBr | 1.301
- N#C[CH]C(=S)B(O)O: N#C[CH-]C(=S)B(O)O | 3.483
- N#CCC(=S)B([O])O: N#CCC(=S)B([O-])O | 3.773
- C=C[CH]C(C)=O: C=C[CH-]C(C)=O | 1.796
- [CH2]C(=O)CC=C: C=CCC([CH2-])=O | 1.949